**Isomers (calculated, isolated molecules, 298.15 K)**

C10H13Br (±0.5 kcal/mol)

isomer: enthalpy above the lowest of these (kcal/mol)
- CC[C@@H](Br)c1ccc(C)cc1: 0.0
- Cc1ccc(CCCBr)cc1: 0.8

C5H6O2S (±0.4 kcal/mol)

- O=C(O)[C@@H]1C=C(S)C1: 0.0
- CSC1=C[C@@H]1C(=O)O: 21.5
- CC(=O)O[C@@H]1C=C1S: 25.0
- CS[C@@H]1C=C1C(=O)O: 29.2
- COC(=O)[C@@H]1C=C1S: 31.9
- CC(=O)OC1=C[C@@H]1S: 36.8
- C[S@@](=O)C1=C[C@H]1C=O: 64.5
- C#C[C@@H]1O[C@H]1[S@@](C)=O: 70.9

C9H18N2O2 (±0.6 kcal/mol)

- CC(C)(C)N1CCN(C(=O)O)CC1: 0.0
- CC(C)(C)[C@@H]1CN(C(N)=O)CCO1: 0.4
- CC(C)(C)N1CCO[C@@H](C(N)=O)C1: 10.7
- COC(=O)N1CCN(C(C)C)CC1: 11.8
- CC(=O)N[C@@H]1CN(C(C)C)CCO1: 14.0
- CC(C)(C)[C@@H](N)C(=O)NC[C@H]1CO1: 27.6
- CC(=O)NN1CCO[C@@H](C(C)C)C1: 30.8
- CC(=O)ON1CCN(C(C)C)CC1: 47.0

C14H12N4O4 (±0.9 kcal/mol)

- O=C(O)c1cccc(N(/C=N/O)C(=O)Nc2ccccc2)n1: 0.0
- O=C(O)c1n[nH]cc1CNc1ccnc(Oc2ccoc2)c1: 14.1
- CN(c1ccccc1)[C@@H](CO)C(=O)C#CC(=O)c1nnno1: 110.1

C7H11N (±0.18 kcal/mol)

- C[C@@H]1CCC[C@H]1C#N: 0.0
- C[C@@H]1CCC[C@@H]1C#N: 0.3

C7H9NO (±0.4 kcal/mol)

- CCc1ccc(O)nc1: 0.0
- CCc1cc(O)ccn1: 4.8
- CCc1ccc(O)cn1: 7.8
- Cc1ccnc(CO)c1: 8.0
- COc1cc(C)ccn1: 10.1
- Cc1cc(CO)ccn1: 10.8
- COc1ccc(C)cn1: 11.3
- COc1cccnc1C: 17.5

C9H11NO2S (±0.6 kcal/mol)

- COC(=O)c1cccc(N)c1SC: 0.0
- Nc1ccc(CSC(=O)CO)cc1: 3.4
- C[S@@](=O)c1cccc(CC(N)=O)c1: 8.6
- CC(=O)Nc1cccc([S@@](C)=O)c1: 11.0
- CS(=O)(=O)[N@@]1C[C@@H]1c1ccccc1: 33.4
- CS(=O)(=O)c1cncc(C2CC2)c1: 37.2

C18H16O3S (±0.9 kcal/mol)

- Cc1cccc(C#COC(=O)c2ccccc2)c1C[C@@H](O)S: 0.0
- O=C(OC#C[C@@H]1CCCOCS1)c1cccc2ccccc12: 17.1